Computed bonds broken and formed (gas phase, 298.15 K, bond dissociation enthalpies in kJ/mol, from a machine-learned potential, ±2 kJ/mol)

C=CC=CSCC=C + S (hydrogen sulfide) → C=CCSC=CS + C=C (ethylene); broken C-C in C=CC=CSCC=C 487.0, S-H in S (hydrogen sulfide) 380.5; formed C-S in C=CCSC=CS 367.2, C-H in C=C (ethylene) 462.1; ΔH 867.5 - 829.3 = 38.2 kJ/mol